Relaxed molecules: calculated positions (Å); atoms in the order of the SMILES, hydrogens last

atom x y z
C1 0.32 -3.50 0.73
C2 0.66 -2.13 0.21
O3 1.06 -1.95 -0.93
N4 0.52 -1.11 1.10
C5 0.85 0.26 0.77
C6 -0.35 1.10 0.36
C7 -1.00 0.58 -0.92
N8 -0.06 0.64 -2.04
C9 0.11 2.55 0.19
C10 -1.02 3.45 -0.06
N11 -1.93 4.14 -0.24
H12 -0.40 -3.95 0.06
H13 1.22 -4.11 0.70
H14 -0.07 -3.49 1.74
H15 0.18 -1.32 2.01
H16 1.58 0.24 -0.04
H17 1.34 0.71 1.64
H18 -1.10 1.06 1.16
H19 -1.86 1.22 -1.15
H20 -1.39 -0.42 -0.74
H21 0.49 -0.21 -2.05
H22 -0.56 0.70 -2.91
H23 0.78 2.61 -0.67
H24 0.64 2.90 1.07

Bonds of each atom but hydrogen, with their lengths:
C1: C2 1.50, H12 1.08, H13 1.09, H14 1.08
C2: C1 1.50, O3 1.22, N4 1.36
O3: C2 1.22
N4: C2 1.36, C5 1.45, H15 0.99
C5: N4 1.45, C6 1.52, H16 1.09, H17 1.10
C6: C5 1.52, C7 1.53, C9 1.53, H18 1.10
C7: C6 1.53, N8 1.46, H19 1.10, H20 1.09
N8: C7 1.46, H21 1.01, H22 1.01
C9: C6 1.53, C10 1.47, H23 1.09, H24 1.09
C10: C9 1.47, N11 1.16
N11: C10 1.16

Double bond: C2=O3
Triple bond: C10#N11

SMILES: CC(=O)NC[C@H](CN)CC#N

atom x y z
N1 -4.15 0.70 0.04
C2 -3.02 0.89 0.20
C3 -1.57 0.99 0.35
C4 -0.90 -0.31 -0.15
N5 -1.20 -0.46 -1.55
O6 -1.32 -1.39 0.66
C7 0.60 -0.18 0.04
C8 1.36 0.57 -0.85
C9 2.72 0.71 -0.62
N10 3.36 0.15 0.42
C11 2.61 -0.56 1.27
C12 1.24 -0.75 1.13
H13 -1.33 1.14 1.40
H14 -1.21 1.84 -0.22
H15 -0.79 -1.32 -1.90
H16 -2.20 -0.49 -1.71
H17 -2.28 -1.49 0.55
H18 0.90 1.03 -1.71
H19 3.33 1.28 -1.30
H20 3.14 -1.01 2.10
H21 0.70 -1.35 1.84

Bonds of each atom but hydrogen, with their lengths:
N1: C2 1.16
C2: N1 1.16, C3 1.46
C3: C2 1.46, C4 1.55, H13 1.09, H14 1.08
C4: C3 1.55, N5 1.44, O6 1.41, C7 1.52
N5: C4 1.44, H15 1.01, H16 1.01
O6: C4 1.41, H17 0.97
C7: C4 1.52, C8 1.39, C12 1.39
C8: C7 1.39, C9 1.39, H18 1.08
C9: C8 1.39, N10 1.34, H19 1.08
N10: C9 1.34, C11 1.34
C11: N10 1.34, C12 1.39, H20 1.08
C12: C7 1.39, C11 1.39, H21 1.08

Triple bond: N1#C2
Aromatic bonds: C7:C8, C7:C12, C8:C9, C9:N10, N10:C11, C11:C12

SMILES: N#CC[C@](N)(O)c1ccncc1

atom x y z
C1 2.09 0.90 1.96
O2 0.86 1.61 2.02
C3 0.72 2.53 0.97
N4 0.22 2.03 -0.29
C5 -0.20 0.82 -0.33
C6 -0.73 0.29 -1.57
C7 -1.19 -0.95 -1.72
O8 -1.18 -1.83 -0.64
C9 -1.63 -3.07 -0.89
F10 -1.54 -3.76 0.22
F11 -0.91 -3.68 -1.83
F12 -2.90 -3.08 -1.31
H13 2.09 0.21 2.79
H14 2.19 0.34 1.03
H15 2.93 1.58 2.05
H16 0.02 3.29 1.31
H17 1.68 3.02 0.76
H18 -0.18 0.17 0.55
H19 -0.75 0.94 -2.43
H20 -1.58 -1.35 -2.64

Bonds of each atom but hydrogen, with their lengths:
C1: O2 1.42, H13 1.08, H14 1.09, H15 1.08
O2: C1 1.42, C3 1.40
C3: O2 1.40, N4 1.44, H16 1.09, H17 1.10
N4: C3 1.44, C5 1.28
C5: N4 1.28, C6 1.45, H18 1.09
C6: C5 1.45, C7 1.33, H19 1.08
C7: C6 1.33, O8 1.39, H20 1.08
O8: C7 1.39, C9 1.34
C9: O8 1.34, F10 1.31, F11 1.33, F12 1.34
F10: C9 1.31
F11: C9 1.33
F12: C9 1.34

Double bonds: N4=C5, C6=C7

SMILES: COC/N=C/C=C\OC(F)(F)F

atom x y z
C1 0.60 0.78 2.95
C2 -0.06 0.86 1.60
O3 -0.59 1.86 1.20
C4 -0.02 -0.42 0.77
C5 -0.54 -0.24 -0.61
C6 0.16 -0.55 -1.71
C7 -0.36 -0.33 -3.08
Cl8 -0.46 -1.88 -3.99
H9 1.67 0.62 2.83
H10 0.21 -0.06 3.52
H11 0.44 1.71 3.49
H12 1.00 -0.80 0.76
H13 -0.61 -1.16 1.32
H14 -1.53 0.19 -0.71
H15 1.15 -0.98 -1.62
H16 -1.36 0.10 -3.07
H17 0.30 0.31 -3.66

Bonds of each atom but hydrogen, with their lengths:
C1: C2 1.50, H9 1.09, H10 1.09, H11 1.09
C2: C1 1.50, O3 1.20, C4 1.53
O3: C2 1.20
C4: C2 1.53, C5 1.49, H12 1.09, H13 1.09
C5: C4 1.49, C6 1.34, H14 1.08
C6: C5 1.34, C7 1.48, H15 1.08
C7: C6 1.48, Cl8 1.80, H16 1.09, H17 1.09
Cl8: C7 1.80

Double bonds: C2=O3, C5=C6

SMILES: CC(=O)C/C=C/CCl

atom x y z
C1 -1.07 -1.87 -3.15
C2 -1.13 -0.38 -3.03
C3 -0.85 0.38 -1.97
C4 -0.41 -0.12 -0.65
O5 -0.44 -1.28 -0.29
C6 0.09 0.96 0.29
N7 0.49 0.37 1.54
C8 1.04 1.13 2.52
C9 1.44 0.39 3.77
O10 1.21 2.33 2.39
H11 -0.53 -2.33 -2.33
H12 -0.62 -2.15 -4.10
H13 -2.09 -2.27 -3.15
H14 -1.44 0.14 -3.93
H15 -0.92 1.45 -2.06
H16 0.93 1.49 -0.18
H17 -0.69 1.71 0.43
H18 0.37 -0.62 1.63
H19 2.50 0.54 3.94
H20 0.90 0.82 4.61
H21 1.22 -0.68 3.72

Bonds of each atom but hydrogen, with their lengths:
C1: C2 1.50, H11 1.08, H12 1.09, H13 1.10
C2: C1 1.50, C3 1.33, H14 1.08
C3: C2 1.33, C4 1.48, H15 1.08
C4: C3 1.48, O5 1.21, C6 1.52
O5: C4 1.21
C6: C4 1.52, N7 1.44, H16 1.10, H17 1.09
N7: C6 1.44, C8 1.36, H18 1.00
C8: N7 1.36, C9 1.51, O10 1.22
C9: C8 1.51, H19 1.08, H20 1.09, H21 1.09
O10: C8 1.22

Double bonds: C2=C3, C4=O5, C8=O10

SMILES: C/C=C\C(=O)CNC(C)=O

atom x y z
C1 -0.33 -2.57 -2.75
C2 -0.86 -1.64 -1.95
C3 -0.06 -0.94 -0.96
C4 -0.47 0.01 -0.11
Br5 -2.27 0.61 -0.09
C6 0.49 0.64 0.85
O7 1.64 0.26 0.87
C8 0.01 1.75 1.77
N9 1.02 2.29 2.64
H10 0.71 -2.84 -2.69
H11 -0.94 -3.09 -3.48
H12 -1.91 -1.39 -2.02
H13 0.99 -1.20 -0.88
H14 -0.43 2.54 1.16
H15 -0.82 1.35 2.37
H16 1.78 2.66 2.08
H17 1.44 1.55 3.19

Bonds of each atom but hydrogen, with their lengths:
C1: C2 1.34, H10 1.08, H11 1.08
C2: C1 1.34, C3 1.45, H12 1.08
C3: C2 1.45, C4 1.34, H13 1.08
C4: C3 1.34, Br5 1.90, C6 1.50
Br5: C4 1.90
C6: C4 1.50, O7 1.21, C8 1.52
O7: C6 1.21
C8: C6 1.52, N9 1.44, H14 1.09, H15 1.10
N9: C8 1.44, H16 1.01, H17 1.01

Double bonds: C1=C2, C3=C4, C6=O7

SMILES: C=C/C=C(\Br)C(=O)CN

atom x y z
C1 2.10 2.42 -1.31
S2 1.86 1.41 0.16
O3 2.82 0.29 0.08
C4 0.26 0.74 -0.35
C5 -0.10 -0.39 0.60
S6 -1.68 -1.05 0.14
C7 -1.91 -2.38 1.27
O8 -2.67 -0.04 0.43
O9 -1.58 -1.59 -1.18
H10 1.29 3.14 -1.39
H11 3.05 2.93 -1.18
H12 2.14 1.76 -2.17
H13 -0.48 1.54 -0.31
H14 0.35 0.37 -1.37
H15 0.64 -1.19 0.53
H16 -0.18 -0.04 1.63
H17 -1.14 -3.13 1.10
H18 -2.89 -2.80 1.04
H19 -1.89 -2.00 2.29

Bonds of each atom but hydrogen, with their lengths:
C1: S2 1.80, H10 1.09, H11 1.09, H12 1.08
S2: C1 1.80, O3 1.48, C4 1.81
O3: S2 1.48
C4: S2 1.81, C5 1.52, H13 1.09, H14 1.09
C5: C4 1.52, S6 1.77, H15 1.09, H16 1.09
S6: C5 1.77, C7 1.76, O8 1.44, O9 1.43
C7: S6 1.76, H17 1.09, H18 1.09, H19 1.09
O8: S6 1.44
O9: S6 1.43

Double bonds: S2=O3, S6=O8, S6=O9

SMILES: C[S@](=O)CCS(C)(=O)=O

atom x y z
C1 -0.54 -1.00 2.30
C2 -1.45 -0.79 1.36
C3 -2.80 -0.19 1.67
C4 -1.19 -1.15 -0.08
C5 -1.33 0.03 -1.05
C6 -0.38 1.17 -0.73
Cl7 -0.71 2.54 -1.85
C8 1.07 0.77 -0.82
C9 1.88 0.80 0.31
C10 3.21 0.38 0.19
N11 3.75 -0.05 -0.94
C12 2.96 -0.07 -2.02
C13 1.63 0.32 -2.01
H14 -0.74 -0.76 3.34
H15 0.42 -1.44 2.07
H16 -2.92 0.78 1.18
H17 -2.92 -0.05 2.74
H18 -3.60 -0.84 1.30
H19 -1.91 -1.92 -0.39
H20 -0.20 -1.59 -0.17
H21 -2.35 0.42 -1.04
H22 -1.14 -0.31 -2.07
H23 -0.58 1.55 0.27
H24 1.50 1.13 1.26
H25 3.86 0.40 1.06
H26 3.42 -0.42 -2.94
H27 1.05 0.30 -2.93

Bonds of each atom but hydrogen, with their lengths:
C1: C2 1.33, H14 1.09, H15 1.08
C2: C1 1.33, C3 1.51, C4 1.51
C3: C2 1.51, H16 1.09, H17 1.09, H18 1.10
C4: C2 1.51, C5 1.53, H19 1.10, H20 1.09
C5: C4 1.53, C6 1.52, H21 1.09, H22 1.09
C6: C5 1.52, Cl7 1.80, C8 1.51, H23 1.09
Cl7: C6 1.80
C8: C6 1.51, C9 1.39, C13 1.39
C9: C8 1.39, C10 1.40, H24 1.08
C10: C9 1.40, N11 1.32, H25 1.09
N11: C10 1.32, C12 1.34
C12: N11 1.34, C13 1.39, H26 1.09
C13: C8 1.39, C12 1.39, H27 1.09

Double bond: C1=C2
Aromatic bonds: C8:C9, C8:C13, C9:C10, C10:N11, N11:C12, C12:C13

SMILES: C=C(C)CC[C@H](Cl)c1ccncc1